Computed positions (Å), relaxed molecules. Atoms in no particular order

{"atoms": ["C", "C", "H", "C", "H", "C", "H", "N", "S", "C", "C", "H", "C", "H", "H", "H", "H", "C", "H", "H", "C", "C", "C", "N"],
 "positions": [[-0.248, -3.395, 0.77], [0.665, 1.923, 0.97], [-0.684, -3.053, 1.699], [-0.859, -3.208, -0.398], [0.179, 0.706, -2.228], [2.593, 3.308, -0.34], [1.957, 2.294, -2.122], [2.468, 3.52, 0.97], [-1.989, -1.023, -1.652], [-2.168, -2.495, -0.576], [-0.012, 0.751, -1.162], [-2.874, -3.122, -1.123], [-0.956, -0.045, -0.64], [0.704, -3.901, 0.815], [3.366, 3.873, -0.844], [1.415, 3.007, 2.659], [-1.182, -0.056, 0.419], [-2.779, -2.112, 0.696], [-0.09, 1.414, 1.552], [-0.41, -3.547, -1.323], [1.51, 2.825, 1.596], [1.801, 2.42, -1.06], [0.805, 1.698, -0.402], [-3.21, -1.784, 1.718]]}

Bonds of each atom but hydrogen, with their lengths:
C1: H3 1.082, C4 1.331, H14 1.079
C2: H19 1.081, C21 1.385, C23 1.397
C4: C1 1.331, C10 1.501, H20 1.083
C6: N8 1.333, H15 1.082, C22 1.391
N8: C6 1.333, C21 1.339
S9: C10 1.832, C13 1.746
C10: C4 1.501, S9 1.832, H12 1.091, C18 1.462
C11: H5 1.084, C13 1.341, C23 1.464
C13: S9 1.746, C11 1.341, H17 1.083
C18: C10 1.462, N24 1.157
C21: C2 1.385, N8 1.339, H16 1.083
C22: C6 1.391, H7 1.081, C23 1.395
C23: C2 1.397, C11 1.464, C22 1.395
N24: C18 1.157

Double bonds: C1=C4, C11=C13
Triple bond: C18#N24
Aromatic bonds: C2:C21, C2:C23, C6:N8, C6:C22, N8:C21, C22:C23

C10 [C@@H]: H12, C18, S9 clockwise seen from C4
C13=C11 E: S9 and C23 on opposite sides

SMILES: C=C[C@@H](C#N)S/C=C/c1ccncc1

Atoms in the order of the SMILES: C1, C4, C10, C18, N24, S9, C13, C11, C23, C22, C6, N8, C21, C2


{"atoms": ["H", "C", "N", "F", "H", "F", "H", "C", "C", "C", "H", "F", "O", "H", "H", "H", "H", "H", "C", "O", "H"],
 "positions": [[-1.071, -0.298, 1.964], [-0.153, 2.284, -1.846], [-0.106, -2.092, 1.551], [0.778, 3.069, -1.288], [2.288, 0.818, -0.463], [-1.324, 2.642, -1.295], [1.785, -0.849, -0.754], [0.188, 0.518, -0.322], [1.617, 0.032, -0.124], [-0.92, -0.514, -0.174], [0.012, 1.355, 0.356], [-0.206, 2.56, -3.137], [1.907, -0.22, 1.226], [-2.139, -1.509, 1.268], [-0.741, -1.322, -0.888], [1.39, -1.006, 1.475], [-0.178, -2.883, 0.923], [-1.846, -0.026, -0.482], [-1.129, -1.092, 1.22], [0.106, 0.986, -1.697], [-0.256, -2.45, 2.485]]}

Bonds of each atom but hydrogen, with their lengths:
C2: F4 1.340, F6 1.343, F12 1.321, O20 1.332
N3: H17 1.013, C19 1.468, H21 1.011
F4: C2 1.340
F6: C2 1.343
C8: C9 1.522, C10 1.521, H11 1.091, O20 1.455
C9: H5 1.088, H7 1.096, C8 1.522, O13 1.404
C10: C8 1.521, H15 1.093, H18 1.091, C19 1.523
F12: C2 1.321
O13: C9 1.404, H16 0.973
C19: H1 1.090, N3 1.468, C10 1.523, H14 1.094
O20: C2 1.332, C8 1.455

C8 [C@@H]: H11, C9, O20 clockwise seen from C10

SMILES: NCC[C@@H](CO)OC(F)(F)F

Atoms in the order of the SMILES: N3, C19, C10, C8, C9, O13, O20, C2, F6, F4, F12


{"atoms": ["C", "C", "Cl", "O", "O", "H", "N", "H", "H", "H", "H", "C", "B", "O"],
 "positions": [[-0.628, 1.246, -0.368], [-0.515, -0.086, 0.37], [0.462, -1.542, -1.835], [-0.345, 2.386, -0.106], [1.691, 0.709, 1.379], [2.074, -1.631, 1.876], [-1.106, 0.632, -1.502], [-1.733, -1.373, -1.051], [-1.125, 0.958, -2.456], [-1.323, -0.21, 1.093], [1.331, 1.554, 1.088], [-0.88, -0.707, -1.001], [0.881, -0.337, 1.08], [1.22, -1.597, 1.439]]}

Bonds of each atom but hydrogen, with their lengths:
C1: C2 1.527, O4 1.203, N7 1.375
C2: C1 1.527, H10 1.091, C12 1.549, B13 1.586
Cl3: C12 1.787
O4: C1 1.203
O5: H11 0.963, B13 1.356
N7: C1 1.375, H9 1.008, C12 1.447
C12: C2 1.549, Cl3 1.787, N7 1.447, H8 1.083
B13: C2 1.586, O5 1.356, O14 1.353
O14: H6 0.960, B13 1.353

Double bond: C1=O4

C12 [C@@H]: H8, Cl3, C2 clockwise seen from N7

SMILES: O=C1N[C@@H](Cl)[C@H]1B(O)O

Atoms in the order of the SMILES: O4, C1, N7, C12, Cl3, C2, B13, O5, O14